Computed enthalpies of isomers (gas phase, 298.15 K, ±0.2 kcal/mol)

C8H13NO3:

| isomer | relative enthalpy (kcal/mol) |
| --- | --- |
| C=C[C@@H](CO)N/C=C/OC(C)=O | 2.2 |
| C=C[C@@H](CO)N/C=C\OC(C)=O | 0.0 |

C4H9NOS:

| isomer | relative enthalpy (kcal/mol) |
| --- | --- |
| OCC/N=C\CS | 3.6 |
| OCC/N=C/CS | 0.0 |

C16H20FN5O2:

| isomer | relative enthalpy (kcal/mol) |
| --- | --- |
| O=C(Oc1nc2c(F)nncc2[nH]1)[C@@]12CCCC[C@H]1CCNCC2 | 1.5 |
| O=C(Oc1nc2c(F)nncc2[nH]1)[C@@]12CCCC[C@@H]1CCNCC2 | 0.0 |

C13H19N3O2:

| isomer | relative enthalpy (kcal/mol) |
| --- | --- |
| NN[C@@]12Cc3cccnc3[C@@]1(CCO)CCCO2 | 10.8 |
| NN[C@@]12Cc3cccnc3[C@]1(CCO)CCCO2 | 0.0 |